**Computed effects of one substituent (isolated molecules, 298.15 K, from a machine-learned potential, ±0.6 kcal/mol)**

Bond dissociation enthalpy:

substituent	molecule	product	bond dissociation enthalpy (kcal/mol)
carbamoyl	NC(=O)c1ccccn1 (2-carbamoylpyridine)	NC(=O)c1c[c]ccn1 + [H]	112.3
amino	Nc1ccccn1 (2-aminopyridine)	Nc1c[c]ccn1 + [H]	112.0
methoxy	COc1ccccn1 (2-methoxypyridine)	COc1c[c]ccn1 + [H]	112.3
phenyl	c1ccc(-c2ccccn2)cc1 (2-phenylpyridine)	[c]1ccnc(-c2ccccc2)c1 + [H]	111.9
methylthio	CSc1ccccn1 (2-methylthiopyridine)	CSc1c[c]ccn1 + [H]	112.0

substituent	molecule	product	bond dissociation enthalpy (kcal/mol)
hydroxy	CC(=O)c1cccc2cc(O)[nH]c12	CC(=O)c1cccc2c1[N]C(O)=C2 + [H]	88.8
amino	CC(=O)c1cccc2cc(N)[nH]c12	CC(=O)c1cccc2c1[N]C(N)=C2 + [H]	88.4
methoxy	COc1cc2cccc(C(C)=O)c2[nH]1	COC1=Cc2cccc(C(C)=O)c2[N]1 + [H]	89.3
carboxy	CC(=O)c1cccc2cc(C(=O)O)[nH]c12	CC(=O)c1cccc2c1[N]C(C(=O)O)=C2 + [H]	101.5
trifluoromethyl	CC(=O)c1cccc2cc(C(F)(F)F)[nH]c12	CC(=O)c1cccc2c1[N]C(C(F)(F)F)=C2 + [H]	99.2

Cleavage of the disulfide with hydrogen with [H][H]:

substituent	molecule	product	reaction enthalpy (kcal/mol)
carboxymethyl	C#CCCSSCCC(=O)O	C#CCCS + O=C(O)CCS	-4.6
difluoromethyl	C#CCCSSCC(F)F	C#CCCS + FC(F)CS	-6.0
H	C#CCCSSC	C#CCCS + CS	-4.5
chloromethyl	C#CCCSSCCCl	C#CCCS + SCCCl	-3.9
trifluoromethoxy	C#CCCSSCOC(F)(F)F	C#CCCS + FC(F)(F)OCS	-4.5